Conformers (computed, gas phase, atoms numbered as in the SMILES, hydrogens last, from a machine-learned potential, ±0.1 kcal/mol)

**C=C[C@H](S/C=C/[C@H]1CO1)[Si](C)(C)C**

{"conformer": "1", "shape": "C1-C2-C3-S4 -122°; C2-C3-S4-C5 64°; C3-S4-C5-C6 151°; C5-C6-C7-C8 -67°; C2-C3-Si10-C11 -177°", "delta_e_kcal_per_mol": 0.00}
{"conformer": "2", "shape": "C1-C2-C3-S4 -124°; C2-C3-S4-C5 64°; C3-S4-C5-C6 -175°; C5-C6-C7-C8 -68°; C2-C3-Si10-C11 -178°", "delta_e_kcal_per_mol": 0.29}
{"conformer": "3", "shape": "C1-C2-C3-S4 16°; C2-C3-S4-C5 68°; C3-S4-C5-C6 170°; C5-C6-C7-C8 -65°; C2-C3-Si10-C11 -48°", "delta_e_kcal_per_mol": 0.76}
{"conformer": "4", "shape": "C1-C2-C3-S4 16°; C2-C3-S4-C5 68°; C3-S4-C5-C6 169°; C5-C6-C7-C8 37°; C2-C3-Si10-C11 72°", "delta_e_kcal_per_mol": 2.26}

**C=C[C@H](S/C=C\[C@H]1CO1)[Si](C)(C)C**

{"conformer": "1", "shape": "C1-C2-C3-S4 -124°; C2-C3-S4-C5 64°; C3-S4-C5-C6 155°; C5-C6-C7-C8 143°; C2-C3-Si10-C11 -59°", "delta_e_kcal_per_mol": 0.00}
{"conformer": "2", "shape": "C1-C2-C3-S4 -124°; C2-C3-S4-C5 64°; C3-S4-C5-C6 -164°; C5-C6-C7-C8 64°; C2-C3-Si10-C11 -173°", "delta_e_kcal_per_mol": 1.96}
{"conformer": "3", "shape": "C1-C2-C3-S4 14°; C2-C3-S4-C5 66°; C3-S4-C5-C6 179°; C5-C6-C7-C8 77°; C2-C3-Si10-C11 69°", "delta_e_kcal_per_mol": 2.44}

**CCOc1cc(OC(F)(F)F)ccc1O[C@H](C)OC(F)(F)F**

{"conformer": "1", "shape": "C1-C2-O3-C4 -180°; C2-O3-C4-C5 -1°; C5-C6-O7-C8 -92°; C6-O7-C8-F9 180°; C13-C14-O15-C16 -110°", "delta_e_kcal_per_mol": 0.00}
{"conformer": "2", "shape": "C1-C2-O3-C4 -179°; C2-O3-C4-C5 -1°; C5-C6-O7-C8 94°; C6-O7-C8-F9 61°; C13-C14-O15-C16 -109°", "delta_e_kcal_per_mol": 0.02}
{"conformer": "3", "shape": "C1-C2-O3-C4 -179°; C2-O3-C4-C5 -2°; C5-C6-O7-C8 8°; C6-O7-C8-F9 176°; C13-C14-O15-C16 -110°", "delta_e_kcal_per_mol": 0.72}
{"conformer": "4", "shape": "C1-C2-O3-C4 -176°; C2-O3-C4-C5 -107°; C5-C6-O7-C8 7°; C6-O7-C8-F9 -63°; C13-C14-O15-C16 -106°", "delta_e_kcal_per_mol": 2.51}

**C=C[C@H](S/C=C/N(C)C)C(=O)O**

{"conformer": "1", "shape": "C1-C2-C3-S4 -112°; C2-C3-S4-C5 -58°; C3-S4-C5-C6 108°; C5-C6-N7-C8 153°; C2-C3-C10-O11 36°", "delta_e_kcal_per_mol": 0.00}
{"conformer": "2", "shape": "C1-C2-C3-S4 -107°; C2-C3-S4-C5 78°; C3-S4-C5-C6 -96°; C5-C6-N7-C8 153°; C2-C3-C10-O11 -124°", "delta_e_kcal_per_mol": 0.97}
{"conformer": "3", "shape": "C1-C2-C3-S4 -106°; C2-C3-S4-C5 67°; C3-S4-C5-C6 101°; C5-C6-N7-C8 -152°; C2-C3-C10-O11 34°", "delta_e_kcal_per_mol": 1.01}
{"conformer": "4", "shape": "C1-C2-C3-S4 -109°; C2-C3-S4-C5 168°; C3-S4-C5-C6 -110°; C5-C6-N7-C8 -152°; C2-C3-C10-O11 26°", "delta_e_kcal_per_mol": 1.62}
{"conformer": "5", "shape": "C1-C2-C3-S4 -108°; C2-C3-S4-C5 -64°; C3-S4-C5-C6 -98°; C5-C6-N7-C8 -154°; C2-C3-C10-O11 -9°", "delta_e_kcal_per_mol": 1.69}

**Cc1ncnc(NN)c1[C@](Oc1nnsn1)(C(C)C)C(F)(F)F**

{"conformer": "1", "shape": "N5-C6-N7-N8 -11°; C6-N7-N8-H29 -30°; C6-C9-C10-O11 17°; C9-C10-O11-C12 63°; C10-O11-C12-N13 -6°", "delta_e_kcal_per_mol": 0.00}
{"conformer": "2", "shape": "N5-C6-N7-N8 -11°; C6-N7-N8-H29 -50°; C6-C9-C10-O11 -152°; C9-C10-O11-C12 57°; C10-O11-C12-N13 179°", "delta_e_kcal_per_mol": 1.10}
{"conformer": "3", "shape": "N5-C6-N7-N8 5°; C6-N7-N8-H29 41°; C6-C9-C10-O11 -31°; C9-C10-O11-C12 137°; C10-O11-C12-N13 -75°; hydrogen bond N7-H···N13 2.05 Å", "delta_e_kcal_per_mol": 3.62}
{"conformer": "4", "shape": "N5-C6-N7-N8 8°; C6-N7-N8-H29 -76°; C6-C9-C10-O11 35°; C9-C10-O11-C12 -166°; C10-O11-C12-N13 15°", "delta_e_kcal_per_mol": 6.55}